## Reaction energies, calculated (isolated molecules, 298.15 K, machine-learned potential, ±3 kJ/mol)

reaction: ΔH (kJ/mol)
CC(=O)OC1CC(=O)N(Cl)C1 + water, O → acetic acid, CC(=O)O + O=C1CC(O)CN1Cl: 15.2
CC(=O)OC1CC(=O)N(Cl)C1 + methane, C → ethane, CC + O=COC1CC(=O)N(Cl)C1: 44.0
CC(C)C(=Cc1ncn[nH]1)c1cccs1 + hydrogen chloride, Cl → CC(C)C(c1cccs1)C(Cl)c1ncn[nH]1: -40.2
CC(C)C(=Cc1ncn[nH]1)c1cccs1 + hydrogen bromide, Br → CC(C)C(c1cccs1)C(Br)c1ncn[nH]1: -48.0
CC(=O)Nc1cccc2cc(Br)[nH]c12 + nitric acid, O[N+](=O)[O-] → CC(=O)Nc1c([N+](=O)[O-])ccc2cc(Br)[nH]c12 + water, O: -132.7
CC(=O)Nc1cccc2cc(Br)[nH]c12 + chlorine, ClCl → O=C(CCl)Nc1cccc2cc(Br)[nH]c12 + hydrogen chloride, Cl: -111.3
CC(C)(C)CC(=O)NO + methane, C → CCC(C)(C)C + O=CNO: 44.5
CC(C)(C)CC(=O)NO + chlorine, ClCl → CC(C)(C)C(Cl)C(=O)NO + hydrogen chloride, Cl: -116.7